# Computed electron affinities of radicals (gas phase, 298.15 K, ±0.5 kcal/mol)

radical: anion | electron affinity (kcal/mol)
- CN(C)C(=O)[CH]C1CO1: CN(C)C(=O)[CH-]C1CO1 | 42.6
- CN(C)C(=O)[CH]CC#N: CN(C)C(=O)[CH-]CC#N | 47.9
- CN(C)C(=O)C[CH]C#N: CN(C)C(=O)C[CH-]C#N | 40.7
- CN(C)C(=O)[CH]CO: CN(C)C(=O)[CH-]CO | 43.2
- CN(C)C(=O)CC[O]: CN(C)C(=O)CC[O-] | 52.6